Bond dissociation enthalpy by substituent (calculated, isolated molecules, 298.15 K, ±0.5 kcal/mol):

| substituent | molecule | product | bond dissociation enthalpy (kcal/mol) |
| --- | --- | --- | --- |
| ethyl | CCc1cccc(OC)c1 | CCc1c[c]ccc1 + C[O] | 101.6 |
| cyclopropyl | COc1cccc(C2CC2)c1 | C[O] + [c]1cccc(C2CC2)c1 | 101.6 |
| amino | COc1cccc(N)c1 | C[O] + Nc1c[c]ccc1 | 101.7 |
| ethynyl | C#Cc1cccc(OC)c1 | C#Cc1c[c]ccc1 + C[O] | 102.0 |
| fluoro | COc1cccc(F)c1 | C[O] + Fc1c[c]ccc1 | 102.1 |
| acetamido | COc1cccc(NC(C)=O)c1 | C[O] + CC(=O)Nc1c[c]ccc1 | 102.6 |
| trifluoromethyl | COc1cccc(C(F)(F)F)c1 | C[O] + FC(F)(F)c1c[c]ccc1 | 102.7 |
| nitro | COc1cccc([N+](=O)[O-])c1 | C[O] + O=[N+]([O-])c1c[c]ccc1 | 103.0 |

| substituent | molecule | product | bond dissociation enthalpy (kcal/mol) |
| --- | --- | --- | --- |
| bromo | CCC(Cl)Br | CC[CH]Br + [Cl] | 80.6 |
| dihydroxyboryl | CCC(Cl)B(O)O | CC[CH]B(O)O + [Cl] | 80.8 |
| dimethylphosphino | CCC(Cl)P(C)C | CC[CH]P(C)C + [Cl] | 81.2 |
| trimethylsilyl | CCC(Cl)[Si](C)(C)C | CC[CH][Si](C)(C)C + [Cl] | 83.0 |
| amino | CCC(N)Cl | CC[CH]N + [Cl] | 83.9 |
| dimethylamino | CCC(Cl)N(C)C | CC[CH]N(C)C + [Cl] | 84.0 |
| methyl | CCC(C)Cl | C[CH]CC + [Cl] | 85.7 |
| ethyl | CCC(Cl)CC | CC[CH]CC + [Cl] | 86.1 |

| substituent | molecule | product | bond dissociation enthalpy (kcal/mol) |
| --- | --- | --- | --- |
| benzyl | O=C(NCCc1ccccc1)OCCO | [O]C(=O)NCCc1ccccc1 + [CH2]CO | 90.5 |
| cyclopropyl | O=C(NCC1CC1)OCCO | [O]C(=O)NCC1CC1 + [CH2]CO | 90.9 |
| H | CNC(=O)OCCO | CNC([O])=O + [CH2]CO | 91.2 |
| vinyl | C=CCNC(=O)OCCO | C=CCNC([O])=O + [CH2]CO | 91.3 |
| hydroxy | O=C(NCO)OCCO | [O]C(=O)NCO + [CH2]CO | 91.4 |
| ethynyl | C#CCNC(=O)OCCO | C#CCNC([O])=O + [CH2]CO | 91.7 |
| formyl | O=CCNC(=O)OCCO | [O]C(=O)NCC=O + [CH2]CO | 91.7 |
| methylsulfonyl | CS(=O)(=O)CNC(=O)OCCO | CS(=O)(=O)CNC([O])=O + [CH2]CO | 93.7 |